**Proton affinities (computed, isolated molecules, 298.15 K, ±2 kJ/mol)**

C=C(C)[SiH2]OCC#CC:

ion formed: atom | proton affinity (kJ/mol)
C=C(C)[SiH2][OH+]CC#CC: O | 829

C=C(C)[SiH2]OCC(F)(F)F:

C=C(C)[SiH2][OH+]CC(F)(F)F: O | 774

C=C(C)[SiH2]OC[SiH3]:

C=C(C)[SiH2][OH+]C[SiH3]: O | 820

C=C(C)[SiH2]OC[Si](C)(C)C:

C=C(C)[SiH2][OH+]C[Si](C)(C)C: O | 847

C=C(C)[SiH2]OCc1ccccc1:

C=C(C)[SiH2][OH+]Cc1ccccc1: O | 840

C=CCCO[SiH2]N(C)C:

C=CCCO[SiH2][NH+](C)C: N | 958
C=CCC[OH+][SiH2]N(C)C: O | 863

C=CCO[SiH2]CN:

C=CCO[SiH2]C[NH3+]: N | 935

C=CCO[SiH3]:

C=CC[OH+][SiH3]: O | 802